Conformers, calculated (isolated molecules, atoms numbered as in the SMILES, hydrogens last, from a machine-learned potential, ±0.4 kJ/mol)

**CN(C)[C@@]1(OC(F)(F)F)CCCC[C@H]1Cl**

conformer,shape,relative energy (kJ/mol)
1,C1-N2-C4-O5 -67°; N2-C4-O5-C6 156°; C4-O5-C6-F7 -72°; N2 on C4 axial; O5 on C4 equatorial; Cl15 on C14 equatorial,0.00
2,C1-N2-C4-O5 -65°; N2-C4-O5-C6 -173°; C4-O5-C6-F7 -140°; N2 on C4 axial; O5 on C4 equatorial; Cl15 on C14 equatorial,11.56
3,C1-N2-C4-O5 -64°; N2-C4-O5-C6 -173°; C4-O5-C6-F7 -150°; N2 on C4 axial; O5 on C4 equatorial; Cl15 on C14 equatorial,11.68
4,C1-N2-C4-O5 -63°; N2-C4-O5-C6 -50°; C4-O5-C6-F7 -48°,15.66

**C/N=C(/CS)c1cccs1**

conformer,shape,relative energy (kJ/mol)
1,N2-C3-C4-S5 100°; C3-C4-S5-H16 -60°; N2-C3-C6-C7 47°,0.00
2,N2-C3-C4-S5 113°; C3-C4-S5-H16 70°; N2-C3-C6-C7 -44°,1.15
3,N2-C3-C4-S5 101°; C3-C4-S5-H16 92°; N2-C3-C6-C7 51°,6.19
4,N2-C3-C4-S5 106°; C3-C4-S5-H16 156°; N2-C3-C6-C7 133°,12.06

**C/N=C(\CS)c1cccs1**

conformer,shape,relative energy (kJ/mol)
1,N2-C3-C4-S5 90°; C3-C4-S5-H16 52°; N2-C3-C6-C7 -178°,0.00
2,N2-C3-C4-S5 92°; C3-C4-S5-H16 -54°; N2-C3-C6-C7 -177°,2.28
3,N2-C3-C4-S5 93°; C3-C4-S5-H16 -175°; N2-C3-C6-C7 -175°,5.03
4,N2-C3-C4-S5 -90°; C3-C4-S5-H16 58°; N2-C3-C6-C7 4°,8.79
5,N2-C3-C4-S5 88°; C3-C4-S5-H16 179°; N2-C3-C6-C7 -3°,12.25

**CC(=O)N/C=C(\O)CBr**

conformer,shape,relative energy (kJ/mol)
1,C1-C2-N4-C5 -178°; C2-N4-C5-C6 -31°; C5-C6-O7-H15 24°; C5-C6-C8-Br9 110°; hydrogen bond O7-H···O3 1.66 Å,0.00
2,C1-C2-N4-C5 -180°; C2-N4-C5-C6 -179°; C5-C6-O7-H15 -148°; C5-C6-C8-Br9 123°,0.64
3,C1-C2-N4-C5 1°; C2-N4-C5-C6 -178°; C5-C6-O7-H15 -148°; C5-C6-C8-Br9 123°,11.09
4,C1-C2-N4-C5 -168°; C2-N4-C5-C6 -160°; C5-C6-O7-H15 21°; C5-C6-C8-Br9 107°,21.56

**Cl[C@@H]1O[C@@H](OCn2cccn2)CC[C@@H](Br)[C@@H]2c3cnnnc3C[C@H]21**

conformer,shape,relative energy (kJ/mol)
1,O3-C4-O5-C6 -70°; C4-O5-C6-N7 -77°; O5-C6-N7-C8 -81°,0.00
2,O3-C4-O5-C6 -66°; C4-O5-C6-N7 -63°; O5-C6-N7-C8 105°,1.45
3,O3-C4-O5-C6 -74°; C4-O5-C6-N7 -86°; O5-C6-N7-C8 -88°,2.10
4,O3-C4-O5-C6 -74°; C4-O5-C6-N7 -84°; O5-C6-N7-C8 -86°,2.18
5,O3-C4-O5-C6 -61°; C4-O5-C6-N7 -50°; O5-C6-N7-C8 101°,4.26

**Cl[C@@H]1O[C@@H](OCn2cccn2)CC[C@@H](Br)[C@H]2c3cnnnc3C[C@@H]21**

conformer,shape,relative energy (kJ/mol)
1,O3-C4-O5-C6 -74°; C4-O5-C6-N7 -82°; O5-C6-N7-C8 -84°,0.00
2,O3-C4-O5-C6 -64°; C4-O5-C6-N7 153°; O5-C6-N7-C8 93°,3.46
3,O3-C4-O5-C6 -89°; C4-O5-C6-N7 63°; O5-C6-N7-C8 77°,3.67
4,O3-C4-O5-C6 -83°; C4-O5-C6-N7 76°; O5-C6-N7-C8 77°,4.62
5,O3-C4-O5-C6 -60°; C4-O5-C6-N7 -52°; O5-C6-N7-C8 101°,4.91